Conformers, calculated (isolated molecules, atoms numbered as in the SMILES, hydrogens last, machine-learned potential, ±0.1 kcal/mol)

CC#C/N=C\C=C/COC

conformer,shape,relative energy (kcal/mol)
1,N4-C5-C6-C7 179°; C6-C7-C8-O9 123°; C7-C8-O9-C10 -73°,0.00
2,N4-C5-C6-C7 -180°; C6-C7-C8-O9 -123°; C7-C8-O9-C10 73°,0.00
3,N4-C5-C6-C7 177°; C6-C7-C8-O9 146°; C7-C8-O9-C10 177°,0.06
4,N4-C5-C6-C7 -177°; C6-C7-C8-O9 -144°; C7-C8-O9-C10 -178°,0.06
5,N4-C5-C6-C7 177°; C6-C7-C8-O9 144°; C7-C8-O9-C10 178°,0.06

CC#C/N=C\C=C\COC

conformer,shape,relative energy (kcal/mol)
1,N4-C5-C6-C7 180°; C6-C7-C8-O9 0°; C7-C8-O9-C10 180°,0.00
2,N4-C5-C6-C7 179°; C6-C7-C8-O9 125°; C7-C8-O9-C10 -71°,0.46
3,N4-C5-C6-C7 -179°; C6-C7-C8-O9 -8°; C7-C8-O9-C10 -82°,0.56
4,N4-C5-C6-C7 -180°; C6-C7-C8-O9 130°; C7-C8-O9-C10 178°,0.65
5,N4-C5-C6-C7 -179°; C6-C7-C8-O9 127°; C7-C8-O9-C10 80°,1.96

CC(=O)NC(=O)CC(C)C

conformer,shape,relative energy (kcal/mol)
1,C1-C2-N4-C5 0°; C2-N4-C5-O6 -3°; N4-C5-C7-C8 154°; C5-C7-C8-C9 169°,0.00
2,C1-C2-N4-C5 2°; C2-N4-C5-O6 -2°; N4-C5-C7-C8 164°; C5-C7-C8-C9 169°,0.02
3,C1-C2-N4-C5 177°; C2-N4-C5-O6 -175°; N4-C5-C7-C8 76°; C5-C7-C8-C9 63°,0.54
4,C1-C2-N4-C5 179°; C2-N4-C5-O6 177°; N4-C5-C7-C8 -174°; C5-C7-C8-C9 -167°,0.66
5,C1-C2-N4-C5 -2°; C2-N4-C5-O6 1°; N4-C5-C7-C8 93°; C5-C7-C8-C9 -66°,1.19

C#Cc1cccc(CCOC(C)=O)c1

conformer,shape,relative energy (kcal/mol)
1,C6-C7-C8-C9 85°; C7-C8-C9-O10 178°; C8-C9-O10-C11 82°; C9-O10-C11-C12 -179°,0.00
2,C6-C7-C8-C9 84°; C7-C8-C9-O10 53°; C8-C9-O10-C11 75°; C9-O10-C11-C12 -176°,0.19
3,C6-C7-C8-C9 97°; C7-C8-C9-O10 -56°; C8-C9-O10-C11 -77°; C9-O10-C11-C12 178°,0.33
4,C6-C7-C8-C9 90°; C7-C8-C9-O10 65°; C8-C9-O10-C11 -174°; C9-O10-C11-C12 179°,0.39
5,C6-C7-C8-C9 -81°; C7-C8-C9-O10 -64°; C8-C9-O10-C11 174°; C9-O10-C11-C12 -178°,0.42

CCC[C@@](O)(S)C#N

conformer,shape,relative energy (kcal/mol)
1,C1-C2-C3-C4 179°; C2-C3-C4-O5 58°; C3-C4-O5-H16 172°; C3-C4-S6-H17 -56°,0.00
2,C1-C2-C3-C4 -178°; C2-C3-C4-O5 175°; C3-C4-O5-H16 173°; C3-C4-S6-H17 -56°,0.14
3,C1-C2-C3-C4 -179°; C2-C3-C4-O5 57°; C3-C4-O5-H16 74°; C3-C4-S6-H17 175°,0.69
4,C1-C2-C3-C4 179°; C2-C3-C4-O5 -62°; C3-C4-O5-H16 76°; C3-C4-S6-H17 171°,1.29
5,C1-C2-C3-C4 63°; C2-C3-C4-O5 47°; C3-C4-O5-H16 171°; C3-C4-S6-H17 -58°,1.60

CC[C@@H]1CCN(C(C)=O)C(=O)C1

conformer,shape,relative energy (kcal/mol)
1,C1-C2-C3-C4 -66°; C5-N6-C7-C8 -172°,0.00
2,C1-C2-C3-C4 -177°; C5-N6-C7-C8 -173°,0.00
3,C1-C2-C3-C4 58°; C5-N6-C7-C8 -173°,0.90
4,C1-C2-C3-C4 -61°; C5-N6-C7-C8 -180°,1.05
5,C1-C2-C3-C4 -175°; C5-N6-C7-C8 -178°,1.17